## Conformers of CC(=O)CC[C@@H](O)[C@H](O)[Si](C)(C)C, calculated (isolated molecules, atoms numbered as in the SMILES, hydrogens last, ±0.4 kJ/mol)

conformer  shape                                                                                                                                                       ΔE (kJ/mol)
1          C1-C2-C4-C5 -174°; C2-C4-C5-C6 87°; C4-C5-C6-O7 175°; C5-C6-O7-H22 80°; C5-C6-C8-O9 -61°; hydrogen bond O9-H···O3 1.93 Å                                    0.0
2          C1-C2-C4-C5 -169°; C2-C4-C5-C6 64°; C4-C5-C6-O7 -84°; C5-C6-O7-H22 23°; C5-C6-C8-O9 -73°; hydrogen bond O7-H···O3 1.86 Å                                    5.4
3          C1-C2-C4-C5 -162°; C2-C4-C5-C6 -78°; C4-C5-C6-O7 78°; C5-C6-O7-H22 -28°; C5-C6-C8-O9 -57°; hydrogen bond O7-H···O3 1.81 Å                                   7.3
4          C1-C2-C4-C5 -173°; C2-C4-C5-C6 -65°; C4-C5-C6-O7 98°; C5-C6-O7-H22 -53°; C5-C6-C8-O9 -167°; hydrogen bond O7-H···O3 1.91 Å; hydrogen bond O9-H···O7 2.03 Å  8.7
5          C1-C2-C4-C5 -179°; C2-C4-C5-C6 177°; C4-C5-C6-O7 55°; C5-C6-O7-H22 159°; C5-C6-C8-O9 -168°; hydrogen bond O7-H···O9 2.10 Å                                  17.4